Bond strengths of O=C(O)N(c1ccc(F)cc1)C(F)(F)F (computed, isolated molecules, 298.15 K, ±0.6 kcal/mol)

{"bond": "C-F", "radicals_formed": "O=C(O)N(c1cc[c]cc1)C(F)(F)F + [F]", "bond_dissociation_enthalpy_kcal_per_mol": 126.5}
{"bond": "C-F", "radicals_formed": "O=C(O)N([C](F)F)c1ccc(F)cc1 + [F]", "bond_dissociation_enthalpy_kcal_per_mol": 123.7}
{"bond": "C-H", "radicals_formed": "O=C(O)N(c1c[c]c(F)cc1)C(F)(F)F + [H]", "bond_dissociation_enthalpy_kcal_per_mol": 115.7}
{"bond": "C-H", "radicals_formed": "O=C(O)N(c1[c]cc(F)cc1)C(F)(F)F + [H]", "bond_dissociation_enthalpy_kcal_per_mol": 114.8}
{"bond": "O-H", "radicals_formed": "[O]C(=O)N(c1ccc(F)cc1)C(F)(F)F + [H]", "bond_dissociation_enthalpy_kcal_per_mol": 109.5}
{"bond": "C-N", "radicals_formed": "O=C(O)[N]C(F)(F)F + Fc1cc[c]cc1", "bond_dissociation_enthalpy_kcal_per_mol": 108.0}
{"bond": "C-O", "radicals_formed": "O=[C]N(c1ccc(F)cc1)C(F)(F)F + [OH]", "bond_dissociation_enthalpy_kcal_per_mol": 106.9}
{"bond": "C-N", "radicals_formed": "O=C(O)[N]c1ccc(F)cc1 + F[C](F)F", "bond_dissociation_enthalpy_kcal_per_mol": 84.8}
{"bond": "C-N", "radicals_formed": "O=[C]O + Fc1ccc([N]C(F)(F)F)cc1", "bond_dissociation_enthalpy_kcal_per_mol": 78.3}